Computed isomers (isolated molecules, 298.15 K):

C9H16N2O2 (±0.2 kcal/mol)

isomer	relative enthalpy (kcal/mol)
COC(=O)[C@]12CCN[C@@H]1CCCN2	4.2
COC(=O)[C@]12CCN[C@H]1CCCN2	0.0

C11H12ClF5N4OS (±0.3 kcal/mol)

isomer	relative enthalpy (kcal/mol)
C[C@]1(NC(F)(F)c2cncc(N)n2)S[C@H](OC(F)(F)F)C[C@@H]1Cl	1.4
C[C@]1(NC(F)(F)c2cncc(N)n2)S[C@@H](OC(F)(F)F)C[C@H]1Cl	0.8
C[C@]1(NC(F)(F)c2cncc(N)n2)S[C@H](OC(F)(F)F)C[C@H]1Cl	0.2
C[C@]1(NC(F)(F)c2cncc(N)n2)S[C@@H](OC(F)(F)F)C[C@@H]1Cl	0.0

C10H8BrNO (±0.6 kcal/mol)

isomer	relative enthalpy (kcal/mol)
Brc1cc(Cc2ccccc2)no1	46.4
C#C[C@H](Br)NC(=O)c1ccccc1	43.9
C#CCC(=O)Nc1cccc(Br)c1	40.0
C#Cc1cccc(C(=O)NCBr)c1	38.4
N#Cc1ccc(/C=C/[C@H](O)Br)cc1	26.0
N#Cc1ccc([C@H](Br)CC=O)cc1	20.3
N#Cc1ccc(CC(=O)CBr)cc1	17.0
COc1ccc2ccc(Br)nc2c1	14.3
OCc1ccc2ccc(Br)cc2n1	6.9
CC(=O)c1ccc2c(Br)c[nH]c2c1	5.9
CC(=O)c1cccc2cc(Br)[nH]c12	1.7
CC(=O)c1cc2cccc(Br)c2[nH]1	0.0

C10H8F3NO2 (±0.3 kcal/mol)

isomer	relative enthalpy (kcal/mol)
O=C(CC(F)F)O/N=C\c1ccc(F)cc1	2.2
O=C(CC(F)F)O/N=C/c1ccc(F)cc1	0.0

C11H10O2 (±0.6 kcal/mol)

isomer	relative enthalpy (kcal/mol)
COc1ccc(CC#CC=O)cc1	38.5
C#C[C@H](Cc1ccccc1)C(=O)O	6.7
C=Cc1ccc2cc(CO)oc2c1	0.0

C10H15N (±0.5 kcal/mol)

isomer	relative enthalpy (kcal/mol)
C#C[C@H](C=C)C[C@@H](C=C)CN	54.8
C#CC[C@H](C=C)C[C@H](N)C=C	52.9
C=C[C@H](N)C[C@@H](C#CC)C=C	49.9
C=C[C@H](CC#N)C[C@@H](C)C=C	13.8
N#C[C@H]1CCCC[C@@H]1C1CC1	1.4
N#C[C@H]1CCC[C@H](C2CC2)C1	0.0

C10H13NO4S (±0.7 kcal/mol)

isomer	relative enthalpy (kcal/mol)
CC(=O)CNS(=O)(=O)c1cccc(CO)c1	7.9
CC(=O)Nc1cccc(OCS(C)(=O)=O)c1	4.3
CC(=O)NCOc1cccc(S(C)(=O)=O)c1	0.0

C9H11BrClN3O3 (±0.3 kcal/mol)

isomer	relative enthalpy (kcal/mol)
CC(C)[C@]1(Br)C[C@](Cl)([N+](=O)[O-])Cc2nonc21	0.6
CC(C)[C@]1(Br)C[C@@](Cl)([N+](=O)[O-])Cc2nonc21	0.0